Reaction enthalpies from bond strengths (computed, isolated molecules, 298.15 K, bond dissociation enthalpies in kJ/mol, machine-learned potential, ±2 kJ/mol)

CC(C)CC#CCO + S → CC(C)CC#CCS + O; broken C-O in CC(C)CC#CCO 337.1, S-H in S 380.5; formed C-S in CC(C)CC#CCS 257.6, O-H in O 496.4; ΔH 717.6 - 754.0 = -36.4 kJ/mol